**Reaction thermochemistry, computed (isolated molecules, 298.15 K, ±0.6 kcal/mol)**

reaction: heat of reaction (kcal/mol); ΔG (kcal/mol); log10 K
C#CN1CCC(Cl)(C#N)C1 + Cl (hydrogen chloride) ⇌ C#CN1CCC(C#N)C1 + ClCl (chlorine): 25.7; 24.7; -18.1
C#CN1CCC(C(N)=O)C1 ⇌ C#CN1CCC(C#N)C1 + O (water): 19.4; 7.9; -5.8
C#CN1CCC(C)C1 + C#N (hydrogen cyanide) ⇌ C#CN1CCC(C#N)C1 + C (methane): -7.4; -7.0; 5.2
C=CN1CCC(C#N)C1 ⇌ C#CN1CCC(C#N)C1 + [H][H] (hydrogen): 48.1; 39.0; -28.6
C#CN1CCC(C#N)C1Cl + Cl (hydrogen chloride) ⇌ C#CN1CCC(C#N)C1 + ClCl (chlorine): 32.7; 32.2; -23.6
COC(=O)CNC(C)(C)C + O (water) ⇌ CC(C)(C)NCC(=O)O + CO (methanol): 4.2; 3.3; -2.4
CC (ethane) + CC(C)NCC(=O)O ⇌ CC(C)(C)NCC(=O)O + C (methane): -5.1; -3.8; 2.8
CNC(C)(C)C + O=C=O (carbon dioxide) ⇌ CC(C)(C)NCC(=O)O: 4.6; 16.0; -11.7
CNC(=O)CNC(C)(C)C + O (water) ⇌ CC(C)(C)NCC(=O)O + CN (methylamine): 8.0; 7.7; -5.7
CC(C)(C)NC(Cl)C(=O)O + Cl (hydrogen chloride) ⇌ CC(C)(C)NCC(=O)O + ClCl (chlorine): 29.8; 29.6; -21.7
CC(C)(CCl)NCC(=O)O + Cl (hydrogen chloride) ⇌ CC(C)(C)NCC(=O)O + ClCl (chlorine): 28.6; 27.9; -20.5
CC(=O)CC(Cl)C1CC1 ⇌ CC(=O)C=CC1CC1 + Cl (hydrogen chloride): 13.9; 3.3; -2.4
CC(O)(C#N)C=CC1CC1 ⇌ CC(=O)C=CC1CC1 + C#N (hydrogen cyanide): 8.0; -3.3; 2.4
CC(O)(O)C=CC1CC1 ⇌ CC(=O)C=CC1CC1 + O (water): 2.2; -9.5; 6.9
CC(=O)C=CC1CC1Cl + Cl (hydrogen chloride) ⇌ CC(=O)C=CC1CC1 + ClCl (chlorine): 27.8; 27.4; -20.0
CC(=O)C1CC=CCC1C1CC1 ⇌ CC(=O)C=CC1CC1 + C=CC=C (1,3-butadiene): 38.1; 23.0; -16.9
CC(=O)C(O)CC1CC1 ⇌ CC(=O)C=CC1CC1 + O (water): 9.7; -1.7; 1.2
CC(=O)CCC1CC1 ⇌ CC(=O)C=CC1CC1 + [H][H] (hydrogen): 27.0; 18.6; -13.6
CC(C=CC1CC1)=NO + O (water) ⇌ CC(=O)C=CC1CC1 + NO (hydroxylamine): 11.3; 9.5; -6.9